## Deprotonation enthalpy by substituent, computed (isolated molecules, 298.15 K, ±0.5 kcal/mol)

| substituent | molecule | product | deprotonation enthalpy (kcal/mol) |
| --- | --- | --- | --- |
| methyl | CCC(=O)C(=O)CCCO | CCC(=O)C(=O)[CH-]CCO | 341.5 |
| carbamoyl | NC(=O)CC(=O)C(=O)CCCO | NC(=O)CC(=O)C(=O)[CH-]CCO | 331.3 |
| H | CC(=O)C(=O)CCCO | CC(=O)C(=O)[CH-]CCO | 341.6 |
| 2-oxopropyl | CC(=O)CCC(=O)C(=O)CCCO | CC(=O)CCC(=O)C(=O)[CH-]CCO | 346.1 |
| phenyl | O=C(CCCO)C(=O)Cc1ccccc1 | O=C([CH-]CCO)C(=O)Cc1ccccc1 | 338.8 |